Conformers (computed, isolated molecules, atoms numbered as in the SMILES, hydrogens last, ±0.004 eV)

N#CC#CCS

conformer  shape              ΔE (eV)
1          C4-C5-S6-H9 -61°   0.000
2          C4-C5-S6-H9 -180°  0.046

OC[C@@H]1C[C@@H](Nc2nnno2)[C@@H]2[C@@H](C1)SCN2C(F)(F)F

conformer  shape                                                                                                                                                                              ΔE (eV)
1          H22-O1-C2-C3 177°; O1-C2-C3-C4 -177°; C4-C5-N6-C7 -70°; C5-N6-C7-N8 17°; C16-N17-C18-F19 -57°; C2 on C3 equatorial; N6 on C5 axial; N17 on C12 equatorial; S15 on C13 equatorial   0.000
2          H22-O1-C2-C3 -79°; O1-C2-C3-C4 -175°; C4-C5-N6-C7 -70°; C5-N6-C7-N8 17°; C16-N17-C18-F19 -57°; C2 on C3 equatorial; N6 on C5 axial; N17 on C12 equatorial; S15 on C13 equatorial   0.041
3          H22-O1-C2-C3 82°; O1-C2-C3-C4 62°; C4-C5-N6-C7 -74°; C5-N6-C7-N8 16°; C16-N17-C18-F19 -46°; C2 on C3 equatorial; N6 on C5 axial; N17 on C12 equatorial; S15 on C13 equatorial      0.055
4          H22-O1-C2-C3 179°; O1-C2-C3-C4 62°; C4-C5-N6-C7 -162°; C5-N6-C7-N8 -154°; C16-N17-C18-F19 178°; C2 on C3 equatorial; N6 on C5 axial; N17 on C12 equatorial; S15 on C13 equatorial  0.073
5          H22-O1-C2-C3 -68°; O1-C2-C3-C4 -58°; C4-C5-N6-C7 -73°; C5-N6-C7-N8 -160°; C16-N17-C18-F19 63°; C2 on C3 equatorial; N6 on C5 axial; N17 on C12 equatorial; S15 on C13 equatorial   0.079

O=C(c1cccc2ncncc12)[C@@H]1CCC[C@@H](C(F)(F)F)C1

conformer  shape                                                                                                ΔE (eV)
1          O1-C2-C3-C4 142°; O1-C2-C13-C14 119°; C16-C17-C18-F19 -179°; C2 on C13 axial; C18 on C17 equatorial  0.000
2          O1-C2-C3-C4 -141°; O1-C2-C13-C14 0°; C16-C17-C18-F19 -58°; C2 on C13 axial; C18 on C17 equatorial    0.021
3          O1-C2-C3-C4 143°; O1-C2-C13-C14 107°; C16-C17-C18-F19 64°; C2 on C13 equatorial; C18 on C17 axial    0.047
4          O1-C2-C3-C4 -150°; O1-C2-C13-C14 9°; C16-C17-C18-F19 64°; C2 on C13 equatorial; C18 on C17 axial     0.055
5          O1-C2-C3-C4 -158°; O1-C2-C13-C14 86°; C16-C17-C18-F19 -178°; C2 on C13 axial; C18 on C17 equatorial  0.056